**Electron affinities of radicals, calculated (gas phase, 298.15 K, from a machine-learned potential, ±0.5 kcal/mol)**

| radical | anion | electron affinity (kcal/mol) |
| --- | --- | --- |
| CCc1ccncc1C([NH])=O | CCc1ccncc1C([NH-])=O | 74.6 |
| CCc1ccncc1C([O])=O | CCc1ccncc1C(=O)[O-] | 87.9 |